## Tautomers, calculated (gas phase, 298.15 K, ±0.4 kcal/mol)

tautomer A: tautomer B; ΔH (A to B) (kcal/mol); ΔG (A to B) (kcal/mol)
CC(=O)C(O)C(=O)O: C=C(O)C(=O)C(O)O; 24.5; 24.6
CC(=O)C(O)C(=O)O: C=C(O)C(O)C(=O)O; 14.1; 14.9
CC(=O)C(O)C(=O)O: CC(=O)C(O)=C(O)O; 11.6; 12.1
CC(=O)C(O)C(=O)O: CC(=O)C(=O)C(O)O; 20.4; 19.4
CC(=O)C(O)C(C)(C)C: C=C(O)C(O)C(C)(C)C; 11.8; 12.1
CC(=O)C(O)C(C)(C)C: CC(O)C(=O)C(C)(C)C; 1.0; 1.0
CC(=O)C(O)C(C)(C)C: CC(O)=C(O)C(C)(C)C; 13.7; 13.4
CC(=O)C(O)C(C)C: CC(C)C(=O)C(C)O; 1.3; 1.2
CC(=O)C(O)C(C)C: C=C(O)C(O)C(C)C; 14.2; 14.5
CC(=O)C(O)C(C)C: CC(O)=C(O)C(C)C; 14.9; 14.0
CC(=O)C(O)C(C)C: CC(C)=C(O)C(C)O; 12.3; 11.8
CC(=O)C(O)C1CC1: C=C(O)C(O)C1CC1; 14.0; 14.2
CC(=O)C(O)C1CC1: CC(O)C(=O)C1CC1; -2.4; -2.3
CC(=O)C(O)C1CC1: CC(O)C(O)=C1CC1; 22.7; 22.5
CC(=O)C(O)C1CC1: CC(O)=C(O)C1CC1; 9.7; 9.8